# Reaction enthalpies from bond strengths, computed (gas phase, 298.15 K, bond dissociation enthalpies in kJ/mol, ±2 kJ/mol)

FCCc1ccco1 + BrBr (bromine) → FC(Br)Cc1ccco1 + Br (hydrogen bromide); broken C-H in FCCc1ccco1 420, Br-Br in BrBr (bromine) 192; formed C-Br in FC(Br)Cc1ccco1 298, H-Br in Br (hydrogen bromide) 365; ΔH 612 - 663 = -51 kJ/mol

C=CCNC(=O)c1cccc(C(C)C)c1 + BrBr (bromine) → CC(C)Br + C=CCNC(=O)c1cccc(Br)c1; broken C-C in C=CCNC(=O)c1cccc(C(C)C)c1 423, Br-Br in BrBr (bromine) 192; formed C-Br in CC(C)Br 298, C-Br in C=CCNC(=O)c1cccc(Br)c1 343; ΔH 615 - 641 = -26 kJ/mol

COC(=O)CN(C)C(=O)CCN + ClCl (chlorine) → COC(=O)CN(C)C(=O)CCCl + NCl; broken C-N in COC(=O)CN(C)C(=O)CCN 367, Cl-Cl in ClCl (chlorine) 242; formed C-Cl in COC(=O)CN(C)C(=O)CCCl 357, N-Cl in NCl 256; ΔH 609 - 613 = -4 kJ/mol